Effects of one substituent, calculated (isolated molecules, 298.15 K, machine-learned potential, ±2 kJ/mol)

Bond dissociation enthalpy

substituent      molecule                          product                                bond dissociation enthalpy (kJ/mol)
ethynyl          C#CCOC(=O)c1cccc(C#C)c1           C#CC[O] + C#Cc1cccc([C]=O)c1           421.3
hydroxy          C#Cc1cccc(C(=O)OCO)c1             C#Cc1cccc([C]=O)c1 + [O]CO             417.2
bromo            C#Cc1cccc(C(=O)OCBr)c1            C#Cc1cccc([C]=O)c1 + [O]CBr            405.5
nitro            C#Cc1cccc(C(=O)OC[N+](=O)[O-])c1  C#Cc1cccc([C]=O)c1 + [O]C[N+](=O)[O-]  415.5
isopropyl        C#Cc1cccc(C(=O)OCC(C)C)c1         C#Cc1cccc([C]=O)c1 + CC(C)C[O]         421.6
ethyl            C#Cc1cccc(C(=O)OCCC)c1            C#Cc1cccc([C]=O)c1 + CCC[O]            422.3
mercapto         C#Cc1cccc(C(=O)OCS)c1             C#Cc1cccc([C]=O)c1 + [O]CS             418.4
aminomethyl      C#Cc1cccc(C(=O)OCCN)c1            C#Cc1cccc([C]=O)c1 + NCC[O]            420.0
formyl           C#Cc1cccc(C(=O)OCC=O)c1           C#Cc1cccc([C]=O)c1 + [O]CC=O           419.8
dimethylamino    C#Cc1cccc(C(=O)OCN(C)C)c1         C#Cc1cccc([C]=O)c1 + CN(C)C[O]         421.9
H                C#Cc1cccc(C(=O)OC)c1              C#Cc1cccc([C]=O)c1 + C[O]              422.0
acetoxy          C#Cc1cccc(C(=O)OCOC(C)=O)c1       C#Cc1cccc([C]=O)c1 + CC(=O)OC[O]       406.6
hydroxymethyl    C#Cc1cccc(C(=O)OCCO)c1            C#Cc1cccc([C]=O)c1 + [O]CCO            420.8
carboxy          C#Cc1cccc(C(=O)OCC(=O)O)c1        C#Cc1cccc([C]=O)c1 + [O]CC(=O)O        424.1
methylthio       C#Cc1cccc(C(=O)OCSC)c1            C#Cc1cccc([C]=O)c1 + CSC[O]            409.2
chloro           C#Cc1cccc(C(=O)OCCl)c1            C#Cc1cccc([C]=O)c1 + [O]CCl            405.0
methylsulfonyl   C#Cc1cccc(C(=O)OCS(C)(=O)=O)c1    C#Cc1cccc([C]=O)c1 + CS(=O)(=O)C[O]    420.2
amino            C#Cc1cccc(C(=O)OCN)c1             C#Cc1cccc([C]=O)c1 + NC[O]             424.0
acetamido        C#Cc1cccc(C(=O)OCNC(C)=O)c1       C#Cc1cccc([C]=O)c1 + CC(=O)NC[O]       425.8
trifluoromethyl  C#Cc1cccc(C(=O)OCC(F)(F)F)c1      C#Cc1cccc([C]=O)c1 + [O]CC(F)(F)F      420.2

Deprotonation enthalpy

substituent      molecule                           product                               deprotonation enthalpy (kJ/mol)
methyl           CC(NC(=O)c1ccccc1)C(N)=O           C[C-](NC(=O)c1ccccc1)C(N)=O           1522.4
formyl           NC(=O)C(C=O)NC(=O)c1ccccc1         NC(=O)[C-](C=O)NC(=O)c1ccccc1         1386.5
bromo            NC(=O)C(Br)NC(=O)c1ccccc1          NC(=O)[C-](Br)NC(=O)c1ccccc1          1492.9
hydroxy          NC(=O)C(O)NC(=O)c1ccccc1           NC(=O)[C-](O)NC(=O)c1ccccc1           1528.9
methylthio       CSC(NC(=O)c1ccccc1)C(N)=O          CS[C-](NC(=O)c1ccccc1)C(N)=O          1475.6
methylsulfonyl   CS(=O)(=O)C(NC(=O)c1ccccc1)C(N)=O  CS(=O)(=O)[C-](NC(=O)c1ccccc1)C(N)=O  1429.2
hydroxymethyl    NC(=O)C(CO)NC(=O)c1ccccc1          NC(=O)[C-](CO)NC(=O)c1ccccc1          1494.5
acetyl           CC(=O)C(NC(=O)c1ccccc1)C(N)=O      CC(=O)[C-](NC(=O)c1ccccc1)C(N)=O      1408.1
carbamoyl        NC(=O)C(NC(=O)c1ccccc1)C(N)=O      NC(=O)[C-](NC(=O)c1ccccc1)C(N)=O      1419.1
cyclopropyl      NC(=O)C(NC(=O)c1ccccc1)C1CC1       NC(=O)[C-](NC(=O)c1ccccc1)C1CC1       1511.9
isopropyl        CC(C)C(NC(=O)c1ccccc1)C(N)=O       CC(C)[C-](NC(=O)c1ccccc1)C(N)=O       1519.5
dimethylamino    CN(C)C(NC(=O)c1ccccc1)C(N)=O       CN(C)[C-](NC(=O)c1ccccc1)C(N)=O       1520.7
amino            NC(=O)C(N)NC(=O)c1ccccc1           NC(=O)[C-](N)NC(=O)c1ccccc1           1527.5
mercapto         NC(=O)C(S)NC(=O)c1ccccc1           NC(=O)[C-](S)NC(=O)c1ccccc1           1481.7
ethynyl          C#CC(NC(=O)c1ccccc1)C(N)=O         C#C[C-](NC(=O)c1ccccc1)C(N)=O         1442.9
trifluoromethyl  NC(=O)C(NC(=O)c1ccccc1)C(F)(F)F    NC(=O)[C-](NC(=O)c1ccccc1)C(F)(F)F    1462.8
H                NC(=O)CNC(=O)c1ccccc1              NC(=O)[CH-]NC(=O)c1ccccc1             1502.6
tert-butyl       CC(C)(C)C(NC(=O)c1ccccc1)C(N)=O    CC(C)(C)[C-](NC(=O)c1ccccc1)C(N)=O    1517.4
acetamido        CC(=O)NC(NC(=O)c1ccccc1)C(N)=O     CC(=O)N[C-](NC(=O)c1ccccc1)C(N)=O     1492.3
carboxy          NC(=O)C(NC(=O)c1ccccc1)C(=O)O      NC(=O)[C-](NC(=O)c1ccccc1)C(=O)O      1383.8

Proton affinity

substituent      molecule                        product                             proton affinity (kJ/mol)
carbamoyl        COc1ccc2ccc(C(N)=O)nc2c1        COc1ccc2ccc(C(N)=O)[nH+]c2c1        959.1
tert-butyl       COc1ccc2ccc(C(C)(C)C)nc2c1      COc1ccc2ccc(C(C)(C)C)[nH+]c2c1      993.3
hydroxy          COc1ccc2ccc(O)nc2c1             COc1ccc2ccc(O)[nH+]c2c1             949.1
methyl           COc1ccc2ccc(C)nc2c1             COc1ccc2ccc(C)[nH+]c2c1             981.4
methoxycarbonyl  COC(=O)c1ccc2ccc(OC)cc2n1       COC(=O)c1ccc2ccc(OC)cc2[nH+]1       980.8
methylthio       COc1ccc2ccc(SC)nc2c1            COc1ccc2ccc(SC)[nH+]c2c1            968.3
hydroxymethyl    COc1ccc2ccc(CO)nc2c1            COc1ccc2ccc(CO)[nH+]c2c1            982.9
bromo            COc1ccc2ccc(Br)nc2c1            COc1ccc2ccc(Br)[nH+]c2c1            943.9
carboxy          COc1ccc2ccc(C(=O)O)nc2c1        COc1ccc2ccc(C(=O)O)[nH+]c2c1        952.4
aminomethyl      COc1ccc2ccc(CN)nc2c1            COc1ccc2ccc(CN)[nH+]c2c1            1009.5
fluoro           COc1ccc2ccc(F)nc2c1             COc1ccc2ccc(F)[nH+]c2c1             925.6
mercapto         COc1ccc2ccc(S)nc2c1             COc1ccc2ccc(S)[nH+]c2c1             956.1
vinyl            C=Cc1ccc2ccc(OC)cc2n1           C=Cc1ccc2ccc(OC)cc2[nH+]1           978.7
ethynyl          C#Cc1ccc2ccc(OC)cc2n1           C#Cc1ccc2ccc(OC)cc2[nH+]1           969.1
cyano            COc1ccc2ccc(C#N)nc2c1           COc1ccc2ccc(C#N)[nH+]c2c1           917.9
methylsulfonyl   COc1ccc2ccc(S(C)(=O)=O)nc2c1    COc1ccc2ccc(S(C)(=O)=O)[nH+]c2c1    940.8
phenyl           COc1ccc2ccc(-c3ccccc3)nc2c1     COc1ccc2ccc(-c3ccccc3)[nH+]c2c1     988.8
nitro            COc1ccc2ccc([N+](=O)[O-])nc2c1  COc1ccc2ccc([N+](=O)[O-])[nH+]c2c1  918.7
formyl           COc1ccc2ccc(C=O)nc2c1           COc1ccc2ccc(C=O)[nH+]c2c1           952.4
acetyl           COc1ccc2ccc(C(C)=O)nc2c1        COc1ccc2ccc(C(C)=O)[nH+]c2c1        967.5